Bond lengths and angles, computed (isolated molecules, atoms numbered as in the SMILES, hydrogens last):

FC/C=C\C=N\c1ccc(Cl)cc1

bond	length (Å)
F1-C2	1.390
C2-C3	1.491
C3=C4	1.342
C4-C5	1.456
C5=N6	1.281
N6-C7	1.409
C7:C8	1.395
C8:C9	1.387
C9:C10	1.390
C10-Cl11	1.731
C10:C12	1.388
C12:C13	1.390
C13:C7	1.396

angle	value (degrees)
F1-C2-C3	108.5
C2-C3-C4	126.4
C3-C4-C5	125.0
C4-C5-N6	122.1
C5-N6-C7	118.0
N6-C7-C8	117.9
N6-C7-C13	122.7
C8-C7-C13	119.3
C7-C8-C9	120.6
C8-C9-C10	119.3
C9-C10-Cl11	119.5
C9-C10-C12	121.0
Cl11-C10-C12	119.5
C10-C12-C13	119.3

FC/N=C/C=C/c1ccc(C(F)(F)F)cc1

bond	length (Å)
F1-C2	1.390
C2-N3	1.421
N3=C4	1.275
C4-C5	1.452
C5=C6	1.343
C6-C7	1.463
C7:C8	1.398
C8:C9	1.388
C9:C10	1.389
C10-C11	1.499
C11-F12	1.338
C11-F13	1.337
C11-F14	1.342
C10:C15	1.392
C15:C16	1.385
C16:C7	1.400

angle	value (degrees)
F1-C2-N3	114.6
C2-N3-C4	119.3
N3-C4-C5	120.4
C4-C5-C6	121.3
C5-C6-C7	126.7
C6-C7-C8	118.7
C6-C7-C16	122.8
C8-C7-C16	118.4
C7-C8-C9	121.1
C8-C9-C10	119.5
C9-C10-C11	119.6
C9-C10-C15	120.2
C11-C10-C15	120.1
C10-C11-F12	111.8